## Electron affinities of radicals, calculated (isolated molecules, 298.15 K, ±2 kJ/mol)

radical	anion	electron affinity (kJ/mol)
CSc1ccc2c(c1)[N]C(Br)=N2	CSc1ccc2nc(Br)[n-]c2c1	331
[C]#CCCC(O)=CNC(C)=O	[C-]#CCCC(O)=CNC(C)=O	354
C#CCCC([O])=CNC(C)=O	C#CCCC([O-])=CNC(C)=O	198
C#CCCC(O)=C[N]C(C)=O	C#CCCC(O)=C[N-]C(C)=O	235
C#CCCC(O)=CNC([CH2])=O	C#CCCC(O)=CNC([CH2-])=O	204
[CH2]C(=O)NC(N)C(=O)OCCN	[CH2-]C(=O)NC(N)C(=O)OCCN	191
CC(=O)[N]C(N)C(=O)OCCN	CC(=O)[N-]C(N)C(=O)OCCN	312
CC(=O)N[C](N)C(=O)OCCN	CC(=O)N[C-](N)C(=O)OCCN	152
CC(=O)NC([NH])C(=O)OCCN	CC(=O)NC([NH-])C(=O)OCCN	182
CC(=O)NC(N)C(=O)OCC[NH]	CC(=O)NC(N)C(=O)OCC[NH-]	134
[CH2]C(=O)Oc1ccc2cccc(CN)c2c1	[CH2-]C(=O)Oc1ccc2cccc(CN)c2c1	231
CC(=O)Oc1ccc2cccc(C[NH])c2c1	CC(=O)Oc1ccc2cccc(C[NH-])c2c1	138
[CH2]C(=O)OCOC=C	C=COCOC([CH2-])=O	210
[CH2]C(=O)C1CCC(=O)C(C(C)=O)C1	[CH2-]C(=O)C1CCC(=O)C(C(C)=O)C1	233
CC(=O)[C]1CCC(=O)C(C(C)=O)C1	CC(=O)[C-]1CCC(=O)C(C(C)=O)C1	196
CC(=O)C1C[CH]C(=O)C(C(C)=O)C1	CC(=O)C1C[CH-]C(=O)C(C(C)=O)C1	212
CC(=O)[C]1CC(C(C)=O)CCC1=O	CC(=O)[C-]1CC(C(C)=O)CCC1=O	277
[CH2]C(=O)C1CC(C(C)=O)CCC1=O	[CH2-]C(=O)C1CC(C(C)=O)CCC1=O	241
O=C(O)n1ccc(C=NO)c1[S]	O=C(O)n1ccc(C=NO)c1[S-]	303
[C]#CC1C=COC=C1	[C-]#CC1C=COC=C1	295